Relaxed molecules, computed positions (nm). Atoms in the order of the SMILES, hydrogens last

{"atoms": ["C", "C", "C", "C", "N", "C", "O", "C", "C", "C", "O", "O", "H", "H", "H", "H", "H", "H", "H", "H", "H"],
 "positions": [[-0.2801, 0.0738, 0.0756], [-0.1516, 0.1017, 0.0545], [-0.0862, 0.2324, 0.0921], [-0.1791, 0.3287, 0.1505], [-0.2543, 0.4035, 0.1966], [-0.0607, 0.0042, -0.013], [0.0537, -0.0148, 0.0704], [0.1489, -0.0959, 0.0231], [0.1485, -0.1632, -0.093], [0.2654, -0.246, -0.1242], [0.3635, -0.2605, -0.0554], [0.2512, -0.3073, -0.2438], [-0.3205, -0.0224, 0.0478], [-0.3472, 0.1457, 0.1203], [-0.0401, 0.2777, 0.0041], [-0.0057, 0.2138, 0.1632], [-0.0269, 0.043, -0.1097], [-0.1112, -0.0912, -0.0289], [0.2329, -0.104, 0.0906], [0.068, -0.1602, -0.1644], [0.3317, -0.3591, -0.2566]]}

Bonds of each atom but hydrogen, with their lengths:
C1: C2 0.1332, H13 0.1080, H14 0.1080
C2: C1 0.1332, C3 0.1509, C6 0.1494
C3: C2 0.1509, C4 0.1460, H15 0.1092, H16 0.1090
C4: C3 0.1460, N5 0.1157
N5: C4 0.1157
C6: C2 0.1494, O7 0.1428, H17 0.1095, H18 0.1091
O7: C6 0.1428, C8 0.1337
C8: O7 0.1337, C9 0.1342, H19 0.1081
C9: C8 0.1342, C10 0.1466, H20 0.1076
C10: C9 0.1466, O11 0.1207, O12 0.1351
O11: C10 0.1207
O12: C10 0.1351, H21 0.0966

Double bonds: C1=C2, C8=C9, C10=O11
Triple bond: C4#N5

C8=C9 E: O7 and C10 on opposite sides

SMILES: C=C(CC#N)CO/C=C/C(=O)O

{"atoms": ["C", "N", "C", "C", "C", "O", "O", "C", "S", "C", "H", "H", "H", "H", "H", "H", "H", "H", "H", "H", "H"],
 "positions": [[0.0696, -0.0281, 0.223], [0.0568, -0.129, 0.1197], [-0.0218, -0.1105, 0.0222], [-0.1124, 0.0078, -0.0031], [-0.0366, 0.1295, -0.0504], [0.0819, 0.1469, -0.0396], [-0.1206, 0.2187, -0.1048], [-0.0574, 0.339, -0.1504], [-0.0339, -0.2293, -0.107], [0.0897, -0.3479, -0.054], [0.1606, 0.0291, 0.2046], [-0.0137, 0.0424, 0.2287], [0.0798, -0.078, 0.3191], [-0.1884, -0.0169, -0.0771], [-0.1654, 0.0356, 0.0882], [0.0161, 0.316, -0.227], [-0.1372, 0.4003, -0.1907], [-0.008, 0.3893, -0.0676], [0.1867, -0.2996, -0.0472], [0.0912, -0.4261, -0.1295], [0.063, -0.389, 0.0429]]}

Bonds of each atom but hydrogen, with their lengths:
C1: N2 0.1450, H11 0.1090, H12 0.1093, H13 0.1088
N2: C1 0.1450, C3 0.1266
C3: N2 0.1266, C4 0.1511, S9 0.1759
C4: C3 0.1511, C5 0.1510, H14 0.1089, H15 0.1092
C5: C4 0.1510, O6 0.1203, O7 0.1341
O6: C5 0.1203
O7: C5 0.1341, C8 0.1433
C8: O7 0.1433, H16 0.1086, H17 0.1084, H18 0.1087
S9: C3 0.1759, C10 0.1793
C10: S9 0.1793, H19 0.1086, H20 0.1087, H21 0.1086

Double bonds: N2=C3, C5=O6

N2=C3 E: C1 and S9 on opposite sides

SMILES: C/N=C(\CC(=O)OC)SC

{"atoms": ["O", "C", "C", "C", "C", "C", "O", "C", "C", "C", "C", "N", "C", "C", "H", "H", "H", "H", "H", "H", "H", "H", "H", "H", "H", "H", "H"],
 "positions": [[-0.1978, 0.2492, -0.1288], [-0.096, 0.1875, -0.1037], [-0.0537, 0.0752, -0.1896], [0.0565, 0.0022, -0.1689], [0.0969, -0.1152, -0.2518], [0.1099, -0.2406, -0.1672], [0.2124, -0.2169, -0.0716], [-0.0144, 0.2218, 0.0201], [-0.0444, 0.1248, 0.1317], [0.0547, 0.0469, 0.1903], [0.0202, -0.0416, 0.2918], [-0.1042, -0.0576, 0.3374], [-0.1988, 0.0177, 0.2804], [-0.1745, 0.109, 0.1788], [-0.1206, 0.0538, -0.2721], [0.1214, 0.0245, -0.0852], [0.194, -0.0956, -0.2978], [0.0245, -0.1323, -0.3315], [0.0149, -0.2617, -0.1175], [0.1354, -0.3256, -0.2311], [0.2164, -0.2919, -0.012], [-0.0438, 0.3225, 0.0493], [0.0922, 0.2216, -0.002], [0.1577, 0.0541, 0.1579], [0.0963, -0.1027, 0.3387], [-0.2994, 0.004, 0.3181], [-0.2556, 0.1666, 0.1364]]}

Bonds of each atom but hydrogen, with their lengths:
O1: C2 0.1217
C2: O1 0.1217, C3 0.1476, C8 0.1522
C3: C2 0.1476, C4 0.1338, H15 0.1084
C4: C3 0.1338, C5 0.1493, H16 0.1082
C5: C4 0.1493, C6 0.1518, H17 0.1092, H18 0.1090
C6: C5 0.1518, O7 0.1422, H19 0.1093, H20 0.1094
O7: C6 0.1422, H21 0.0959
C8: C2 0.1522, C9 0.1509, H22 0.1089, H23 0.1089
C9: C8 0.1509, C10 0.1390, C14 0.1393
C10: C9 0.1390, C11 0.1390, H24 0.1082
C11: C10 0.1390, N12 0.1335, H25 0.1083
N12: C11 0.1335, C13 0.1337
C13: N12 0.1337, C14 0.1387, H26 0.1083
C14: C9 0.1393, C13 0.1387, H27 0.1081

Double bonds: O1=C2, C3=C4
Aromatic bonds: C9:C10, C9:C14, C10:C11, C11:N12, N12:C13, C13:C14

C3=C4 E: C2 and C5 on opposite sides

SMILES: O=C(/C=C/CCO)Cc1ccncc1

{"atoms": ["O", "P", "O", "O", "O", "C", "Si", "H", "H", "H", "H", "H", "H", "H"],
 "positions": [[0.1107, 0.2032, -0.0974], [0.1389, 0.0946, -0.0045], [0.2324, -0.0194, -0.0615], [0.2102, 0.1366, 0.1296], [0.0161, 0.0127, 0.0491], [-0.0765, -0.0399, -0.0493], [-0.217, -0.1242, 0.0433], [0.2891, 0.0141, -0.1315], [0.1924, 0.2287, 0.1504], [-0.0239, -0.1105, -0.1138], [-0.1128, 0.042, -0.1116], [-0.2836, -0.0267, 0.1313], [-0.1639, -0.2361, 0.123], [-0.3124, -0.175, -0.0571]]}

Bonds of each atom but hydrogen, with their lengths:
O1: P2 0.1457
P2: O1 0.1457, O3 0.1581, O4 0.1576, O5 0.1570
O3: P2 0.1581, H8 0.0961
O4: P2 0.1576, H9 0.0961
O5: P2 0.1570, C6 0.1450
C6: O5 0.1450, Si7 0.1882, H10 0.1091, H11 0.1091
Si7: C6 0.1882, H12 0.1473, H13 0.1473, H14 0.1475

Double bond: O1=P2

SMILES: O=P(O)(O)OC[SiH3]

{"atoms": ["C", "C", "C", "C", "C", "C", "N", "C", "C", "C", "N", "C", "C", "C", "O", "O", "C", "C", "H", "H", "H", "H", "H", "H", "H", "H", "H", "H", "H", "H", "H", "H"],
 "positions": [[0.0755, -0.2441, -0.4637], [0.0393, -0.1761, -0.3348], [0.0863, -0.0479, -0.3061], [0.051, 0.0167, -0.1883], [-0.0321, -0.0464, -0.0958], [-0.0669, 0.0211, 0.035], [0.0475, 0.0201, 0.1227], [0.0396, 0.0739, 0.2498], [0.1564, 0.1004, 0.3219], [0.1465, 0.1495, 0.4508], [0.0308, 0.1743, 0.5137], [-0.0796, 0.1488, 0.4438], [-0.0818, 0.0997, 0.3138], [-0.1162, 0.1627, 0.0064], [-0.0462, 0.2602, 0.0008], [-0.2488, 0.1648, -0.0158], [-0.0793, -0.1743, -0.1236], [-0.0439, -0.2382, -0.2418], [0.0662, -0.3521, -0.455], [0.0097, -0.2115, -0.5444], [0.1777, -0.2207, -0.493], [0.1511, 0.0021, -0.377], [0.0874, 0.1168, -0.1686], [-0.1488, -0.0338, 0.0814], [0.1353, 0.0349, 0.0759], [0.2535, 0.0826, 0.2777], [0.2365, 0.1705, 0.507], [-0.1734, 0.1689, 0.4941], [-0.1769, 0.0829, 0.2654], [-0.2718, 0.2559, -0.0384], [-0.1433, -0.2244, -0.0522], [-0.0811, -0.3377, -0.2618]]}

Bonds of each atom but hydrogen, with their lengths:
C1: C2 0.1502, H19 0.1087, H20 0.1091, H21 0.1089
C2: C1 0.1502, C3 0.1395, C18 0.1394
C3: C2 0.1395, C4 0.1389, H22 0.1083
C4: C3 0.1389, C5 0.1394, H23 0.1083
C5: C4 0.1394, C6 0.1512, C17 0.1391
C6: C5 0.1512, N7 0.1442, C14 0.1526, H24 0.1090
N7: C6 0.1442, C8 0.1382, H25 0.1006
C8: N7 0.1382, C9 0.1398, C13 0.1396
C9: C8 0.1398, C10 0.1383, H26 0.1082
C10: C9 0.1383, N11 0.1340, H27 0.1082
N11: C10 0.1340, C12 0.1331
C12: N11 0.1331, C13 0.1390, H28 0.1083
C13: C8 0.1396, C12 0.1390, H29 0.1080
C14: C6 0.1526, O15 0.1202, O16 0.1345
O15: C14 0.1202
O16: C14 0.1345, H30 0.0966
C17: C5 0.1391, C18 0.1390, H31 0.1082
C18: C2 0.1394, C17 0.1390, H32 0.1081

Double bond: C14=O15
Aromatic bonds: C2:C3, C2:C18, C3:C4, C4:C5, C5:C17, C8:C9, C8:C13, C9:C10, C10:N11, N11:C12, C12:C13, C17:C18

C6 [C@@H]: H24, N7, C14 clockwise seen from C5

SMILES: Cc1ccc([C@@H](Nc2ccncc2)C(=O)O)cc1

{"atoms": ["F", "C", "F", "F", "C", "O", "C", "C", "C", "C", "C", "C", "C", "C", "H", "H", "H", "H", "H", "H", "H", "H", "H"],
 "positions": [[0.3958, -0.0306, 0.0612], [0.3093, 0.0606, 0.1062], [0.2943, 0.0404, 0.2377], [0.3646, 0.1805, 0.0893], [0.1765, 0.048, 0.0374], [0.1724, 0.0978, -0.0951], [0.0974, 0.1666, 0.0059], [-0.053, 0.1629, -0.0057], [-0.1101, 0.0254, -0.0262], [-0.1664, -0.0445, 0.0805], [-0.2163, -0.1732, 0.0628], [-0.2099, -0.2335, -0.0623], [-0.1538, -0.1646, -0.1693], [-0.1044, -0.0359, -0.1514], [0.1279, -0.0474, 0.0539], [0.1399, 0.263, 0.0317], [-0.081, 0.2282, -0.0885], [-0.0942, 0.2072, 0.0851], [-0.1716, 0.0022, 0.178], [-0.2601, -0.2259, 0.1463], [-0.2487, -0.3334, -0.0764], [-0.1486, -0.211, -0.2668], [-0.06, 0.017, -0.2345]]}

Bonds of each atom but hydrogen, with their lengths:
F1: C2 0.1335
C2: F1 0.1335, F3 0.1339, F4 0.1331, C5 0.1501
F3: C2 0.1339
F4: C2 0.1331
C5: C2 0.1501, O6 0.1416, C7 0.1460, H15 0.1083
O6: C5 0.1416, C7 0.1434
C7: C5 0.1460, O6 0.1434, C8 0.1509, H16 0.1085
C8: C7 0.1509, C9 0.1503, H17 0.1091, H18 0.1091
C9: C8 0.1503, C10 0.1394, C14 0.1395
C10: C9 0.1394, C11 0.1392, H19 0.1082
C11: C10 0.1392, C12 0.1390, H20 0.1080
C12: C11 0.1390, C13 0.1391, H21 0.1081
C13: C12 0.1391, C14 0.1390, H22 0.1081
C14: C9 0.1395, C13 0.1390, H23 0.1081

Aromatic bonds: C9:C10, C9:C14, C10:C11, C11:C12, C12:C13, C13:C14

SMILES: FC(F)(F)[C@@H]1O[C@H]1Cc1ccccc1